## Vibrations, computed (isolated molecules, harmonic)

### C[C@H]1[C@H](O[C@@H]2CN[C@H]3CCN[C@]3(F)C2)OCC[C@@H]1N, C13H24FN3O2

Vibrational wavenumbers, cm⁻¹: 19, 38, 50, 108, 127, 146, 160, 170, 190, 216, 230, 253, 278, 284, 306, 317, 322, 357, 374, 395, 419, 438, 464, 486, 495, 510, 557, 581, 610, 623, 657, 716, 742, 764, 809, 834, 844, 872, 874, 898, 908, 914, 928, 957, 965, 989, 1014, 1027, 1036, 1045, 1049, 1066, 1074, 1091, 1103, 1121, 1128, 1132, 1148, 1149, 1171, 1181, 1204, 1207, 1219, 1226, 1246, 1259, 1274, 1284, 1292, 1319, 1332, 1339, 1344, 1349, 1352, 1372, 1377, 1381, 1393, 1394, 1401, 1405, 1415, 1419, 1430, 1442, 1472, 1481, 1485, 1494, 1498, 1502, 1505, 1512, 1515, 1537, 1656, 3005, 3025, 3029, 3030, 3032, 3035, 3039, 3042, 3043, 3068, 3072, 3072, 3082, 3094, 3096, 3103, 3114, 3117, 3125, 3138, 3497, 3508, 3590, 3633
Zero-point energy: 239.7 kcal/mol
Entropy at 298.15 K (vibrations below 60 cm^-1 counted as 60): 555.6 J/(mol K)
Rotational constants (GHz): 0.919, 0.186, 0.178

### C[C@H]1[C@H](NC(=O)CCCO)CC[C@H]1NS(=O)(=O)c1nnn[nH]1, C11H20N6O4S

Vibrational wavenumbers, cm⁻¹: 37, 44, 60, 70, 78, 88, 112, 126, 142, 167, 178, 195, 211, 236, 242, 249, 267, 276, 292, 312, 335, 348, 368, 404, 406, 456, 469, 496, 521, 543, 548, 568, 609, 648, 660, 686, 709, 718, 744, 754, 804, 821, 852, 862, 896, 921, 938, 945, 947, 968, 1005, 1009, 1021, 1033, 1042, 1063, 1074, 1096, 1103, 1109, 1117, 1130, 1133, 1153, 1174, 1197, 1204, 1210, 1230, 1245, 1246, 1280, 1283, 1309, 1314, 1318, 1334, 1341, 1350, 1365, 1375, 1383, 1392, 1408, 1413, 1419, 1430, 1441, 1479, 1483, 1491, 1493, 1494, 1504, 1512, 1514, 1522, 1559, 1569, 1706, 3021, 3030, 3037, 3049, 3050, 3074, 3077, 3085, 3086, 3103, 3107, 3108, 3118, 3119, 3139, 3144, 3151, 3565, 3585, 3648
Zero-point energy: 216.9 kcal/mol
Entropy at 298.15 K (vibrations below 60 cm^-1 counted as 60): 617.5 J/(mol K)
Rotational constants (GHz): 0.342, 0.259, 0.201

### C[C@H]1[C@H](NC(=O)c2cccc3ccccc23)CCC[C@H]1P(C)C, C20H26NOP

Vibrational wavenumbers, cm⁻¹: 15, 26, 34, 52, 66, 81, 116, 141, 151, 166, 175, 191, 199, 210, 222, 224, 239, 253, 275, 285, 295, 322, 344, 362, 390, 417, 447, 462, 475, 478, 486, 517, 534, 563, 595, 638, 656, 668, 689, 727, 736, 743, 759, 780, 799, 806, 821, 824, 830, 856, 867, 877, 884, 894, 910, 916, 935, 963, 972, 978, 992, 994, 1002, 1004, 1032, 1036, 1048, 1064, 1082, 1090, 1098, 1143, 1162, 1164, 1178, 1183, 1197, 1213, 1221, 1236, 1247, 1270, 1281, 1295, 1313, 1328, 1330, 1339, 1352, 1360, 1370, 1375, 1385, 1396, 1406, 1409, 1422, 1428, 1465, 1470, 1471, 1475, 1484, 1488, 1493, 1496, 1500, 1510, 1513, 1531, 1553, 1625, 1635, 1669, 1722, 2955, 3018, 3020, 3022, 3029, 3032, 3040, 3044, 3075, 3076, 3081, 3099, 3106, 3108, 3114, 3123, 3126, 3129, 3174, 3175, 3180, 3188, 3202, 3203, 3227, 3642
Zero-point energy: 263.1 kcal/mol
Entropy at 298.15 K (vibrations below 60 cm^-1 counted as 60): 647.2 J/(mol K)
Rotational constants (GHz): 0.463, 0.117, 0.107

### C[C@H]1[C@H](C(=O)C2CCCCC2)CNC[C@@H]1NC(=O)c1nn[nH]n1, C15H24N6O2

Vibrational wavenumbers, cm⁻¹: 16, 26, 29, 40, 53, 72, 82, 114, 127, 138, 164, 178, 210, 223, 228, 250, 254, 292, 302, 327, 350, 360, 373, 405, 417, 438, 455, 482, 491, 502, 510, 540, 600, 609, 690, 698, 736, 749, 800, 802, 809, 814, 844, 866, 870, 898, 901, 909, 939, 945, 974, 984, 995, 1025, 1038, 1050, 1053, 1058, 1070, 1080, 1088, 1097, 1110, 1112, 1127, 1143, 1163, 1173, 1183, 1189, 1202, 1214, 1217, 1251, 1262, 1272, 1288, 1291, 1293, 1301, 1304, 1324, 1338, 1348, 1359, 1363, 1365, 1370, 1375, 1387, 1390, 1395, 1407, 1414, 1415, 1431, 1466, 1482, 1486, 1491, 1492, 1498, 1499, 1507, 1510, 1511, 1512, 1520, 1582, 1758, 1766, 2982, 2992, 3005, 3015, 3016, 3020, 3022, 3024, 3029, 3042, 3042, 3072, 3073, 3076, 3077, 3078, 3081, 3090, 3090, 3099, 3116, 3538, 3634, 3654
Zero-point energy: 253.3 kcal/mol
Entropy at 298.15 K (vibrations below 60 cm^-1 counted as 60): 636.8 J/(mol K)
Rotational constants (GHz): 0.658, 0.099, 0.094